Calculated positions (Å) and forces (eV/Å, ±0.009), one bond to hydrogen stretched or pressed. Atoms in the order of the SMILES, hydrogens last

molecule	bond	relaxed length (Å)	length (Å)	force on H, away from its neighbour (eV/Å)	energy above the relaxed shape (eV)
C=CC[C@@H]1CC[C@@H]1c1ccc([N+](=O)[O-])cc1	C5–H24	1.088	1.304	-3.936	0.525
C=C[C@@H](CC)OC/C=C\C1CC1	C10–H26	1.079	1.403	-4.738	1.038
O=CCCC(=O)Cc1ccccc1	C12–H24	1.081	1.189	-2.774	0.165
CC(=O)O[C@H]1C=C[C@@H](C#N)C=C1	C11–H20	1.081	1.189	-2.786	0.167
CC(=O)O[C@@H](C=O)Cc1ccc(C#N)cc1	C15–H26	1.080	1.404	-4.820	1.049
C/N=C(/Cc1ccc(C)cc1)N(C)C	C1–H15	1.094	1.422	-4.276	0.957

C=CC[C@@H]1CC[C@@H]1c1ccc([N+](=O)[O-])cc1:

atom x y z Fx Fy Fz
C1 3.039 0.114 -2.933 -0.020 0.029 0.016
C2 2.536 0.865 -1.953 -0.014 -0.010 -0.007
C3 1.381 0.470 -1.089 -0.008 0.006 -0.039
C4 1.804 0.317 0.369 0.111 -0.037 -0.125
C5 2.641 -0.960 0.619 1.567 -1.250 -2.722
C6 1.346 -1.688 1.045 0.065 -0.103 -0.085
C7 0.708 -0.306 1.290 0.068 -0.019 0.009
C8 -0.737 -0.056 0.991 -0.035 -0.006 -0.022
C9 -1.218 1.258 0.958 0.008 0.014 0.010
C10 -2.548 1.530 0.680 0.006 -0.041 -0.012
C11 -3.402 0.463 0.439 0.008 0.025 0.017
N12 -4.812 0.739 0.142 0.007 -0.013 -0.004
O13 -5.166 1.909 0.106 -0.004 -0.001 0.003
O14 -5.548 -0.218 -0.053 -0.005 0.006 0.000
C15 -2.969 -0.850 0.473 0.027 0.032 -0.002
C16 -1.629 -1.100 0.747 0.002 0.022 0.003
H17 3.883 0.445 -3.520 0.006 0.000 -0.005
H18 2.608 -0.848 -3.176 -0.001 -0.009 -0.003
H19 2.994 1.825 -1.736 0.003 0.002 0.002
H20 0.595 1.226 -1.156 0.000 -0.002 -0.002
H21 0.952 -0.467 -1.454 0.007 0.012 0.012
H22 2.239 1.251 0.726 0.021 -0.010 -0.012
H23 3.327 -0.838 1.456 0.114 -0.072 -0.150
H24 3.293 -1.435 -0.406 -1.915 1.444 3.121
H25 0.887 -2.199 0.200 -0.013 0.014 0.015
H26 1.398 -2.375 1.887 0.019 0.002 -0.009
H27 0.914 0.005 2.318 -0.007 0.002 -0.004
H28 -0.537 2.077 1.150 -0.010 -0.010 -0.004
H29 -2.929 2.538 0.645 0.000 0.012 0.005
H30 -3.669 -1.648 0.285 -0.011 -0.024 -0.003
H31 -1.278 -2.122 0.775 0.005 -0.017 -0.001

C=C[C@@H](CC)OC/C=C\C1CC1:

atom x y z Fx Fy Fz
C1 1.807 1.147 0.382 0.017 0.019 0.009
C2 1.271 1.054 -0.834 -0.013 0.005 -0.015
C3 -0.208 1.083 -1.089 -0.002 -0.001 -0.023
C4 -0.651 2.305 -1.884 0.005 -0.003 0.021
C5 -0.024 2.406 -3.268 -0.006 0.011 -0.021
O6 -0.618 -0.057 -1.839 -0.026 0.009 0.011
C7 -0.508 -1.281 -1.121 0.002 0.021 -0.055
C8 -1.497 -1.364 0.000 -0.037 0.005 -0.032
C9 -1.218 -1.536 1.296 0.261 0.024 -0.254
C10 0.112 -1.683 1.911 3.267 0.158 -2.320
C11 0.322 -1.117 3.296 0.194 0.040 -0.160
C12 0.254 -2.600 3.101 0.149 -0.044 -0.139
H13 2.878 1.147 0.530 -0.006 -0.001 0.001
H14 1.182 1.229 1.262 0.004 -0.009 -0.004
H15 1.909 0.952 -1.704 0.000 -0.005 -0.006
H16 -0.725 1.088 -0.122 0.008 0.002 0.007
H17 -0.414 3.193 -1.296 -0.006 -0.001 -0.001
H18 -1.738 2.255 -1.976 0.006 -0.001 0.000
H19 -0.437 3.255 -3.811 0.005 -0.013 0.006
H20 -0.220 1.503 -3.844 0.002 0.008 0.003
H21 1.054 2.547 -3.210 0.000 -0.001 0.000
H22 0.513 -1.420 -0.764 -0.040 0.001 -0.023
H23 -0.717 -2.054 -1.860 -0.006 -0.014 -0.001
H24 -2.536 -1.256 -0.294 0.028 -0.004 0.008
H25 -2.049 -1.577 1.994 0.038 -0.005 0.056
H26 1.220 -1.613 1.053 -3.724 -0.226 2.920
H27 1.283 -0.675 3.512 -0.023 -0.009 0.023
H28 -0.521 -0.630 3.762 -0.046 0.039 -0.011
H29 1.168 -3.169 3.186 -0.033 0.018 0.028
H30 -0.637 -3.111 3.435 -0.017 -0.021 -0.028

O=CCCC(=O)Cc1ccccc1:

atom x y z Fx Fy Fz
O1 1.184 -1.928 -2.986 -0.023 -0.018 0.000
C2 2.064 -1.108 -3.099 0.033 0.014 -0.023
C3 2.293 0.005 -2.117 0.025 -0.004 -0.002
C4 1.278 -0.025 -0.993 -0.021 0.010 0.005
C5 -0.116 0.286 -1.504 0.003 -0.024 0.026
O6 -0.289 1.029 -2.445 -0.004 0.012 -0.021
C7 -1.274 -0.351 -0.764 -0.004 0.018 -0.012
C8 -1.237 -0.021 0.706 -0.009 0.036 0.044
C9 -1.520 1.280 1.130 0.011 -0.025 0.022
C10 -1.461 1.614 2.477 0.016 -0.049 -0.035
C11 -1.117 0.650 3.421 0.024 -0.016 0.126
C12 -0.835 -0.646 3.009 0.621 -1.792 1.724
C13 -0.895 -0.978 1.659 0.022 -0.114 0.034
H14 2.758 -1.149 -3.956 -0.013 0.000 0.014
H15 3.316 -0.083 -1.743 -0.004 -0.001 0.000
H16 2.241 0.946 -2.667 -0.009 0.006 -0.001
H17 1.275 -0.992 -0.492 0.005 -0.006 0.007
H18 1.519 0.726 -0.237 0.006 0.004 0.003
H19 -2.195 0.000 -1.226 0.007 -0.004 0.005
H20 -1.198 -1.430 -0.908 0.004 -0.019 -0.006
H21 -1.787 2.030 0.397 -0.011 0.023 -0.023
H22 -1.684 2.624 2.791 -0.003 0.011 0.010
H23 -1.071 0.911 4.469 -0.007 -0.008 -0.025
H24 -0.548 -1.475 3.811 -0.668 1.929 -1.878
H25 -0.681 -1.991 1.342 -0.002 0.018 0.001

CC(=O)O[C@H]1C=C[C@@H](C#N)C=C1:

atom x y z Fx Fy Fz
C1 -1.130 -3.098 -1.654 0.007 -0.004 0.002
C2 -1.461 -1.914 -0.798 0.040 0.016 -0.018
O3 -2.407 -1.821 -0.060 -0.029 0.002 0.021
O4 -0.538 -0.940 -0.951 -0.005 0.012 0.009
C5 -0.758 0.259 -0.165 0.014 -0.043 0.020
C6 -0.296 0.041 1.239 -0.021 -0.001 -0.011
C7 0.610 0.807 1.838 0.004 0.003 -0.025
C8 1.258 1.988 1.166 0.036 0.088 -0.004
C9 2.721 1.915 1.305 0.101 -0.011 0.010
N10 3.871 1.859 1.418 -0.089 0.007 -0.008
C11 0.880 2.127 -0.283 1.179 1.856 -1.355
C12 -0.025 1.349 -0.870 0.053 0.108 -0.094
H13 -1.932 -3.823 -1.588 -0.001 -0.008 -0.005
H14 -0.982 -2.782 -2.684 -0.004 -0.004 0.002
H15 -0.198 -3.541 -1.307 -0.006 0.004 0.000
H16 -1.833 0.449 -0.172 -0.008 0.007 0.000
H17 -0.753 -0.783 1.771 -0.001 -0.006 0.001
H18 0.909 0.610 2.858 0.004 0.001 0.005
H19 0.956 2.899 1.695 0.006 -0.010 -0.007
H20 1.429 2.985 -0.897 -1.281 -2.011 1.441
H21 -0.267 1.491 -1.915 0.002 -0.004 0.014

CC(=O)O[C@@H](C=O)Cc1ccc(C#N)cc1:

atom x y z Fx Fy Fz
C1 1.784 -0.990 2.744 0.008 0.008 0.007
C2 0.335 -0.670 2.550 -0.019 -0.021 -0.001
O3 -0.596 -1.326 2.938 0.023 0.030 -0.013
O4 0.189 0.477 1.848 -0.032 -0.007 0.007
C5 -1.158 0.863 1.553 0.036 -0.008 -0.036
C6 -1.078 2.347 1.254 0.011 0.016 0.016
O7 -1.882 2.927 0.570 -0.003 -0.005 -0.001
C8 -1.780 0.049 0.420 -0.006 0.018 0.010
C9 -0.863 -0.107 -0.761 0.072 -0.069 -0.041
C10 -0.038 -1.228 -0.859 -0.012 -0.004 0.021
C11 0.841 -1.378 -1.921 -0.077 0.060 0.043
C12 0.900 -0.394 -2.909 0.104 0.166 -0.296
C13 1.806 -0.541 -4.011 -0.046 0.005 0.063
N14 2.540 -0.660 -4.898 0.045 -0.012 -0.050
C15 0.074 0.728 -2.830 0.121 2.949 -2.952
C16 -0.801 0.865 -1.761 -0.025 0.259 -0.206
H17 2.288 -0.151 3.218 -0.001 -0.003 0.002
H18 1.880 -1.882 3.351 -0.003 0.000 0.002
H19 2.248 -1.144 1.771 0.002 -0.003 -0.005
H20 -1.764 0.739 2.454 -0.014 -0.004 0.024
H21 -0.235 2.871 1.734 -0.010 -0.005 -0.009
H22 -2.050 -0.928 0.814 0.005 0.004 -0.009
H23 -2.694 0.567 0.129 0.000 -0.002 -0.003
H24 -0.095 -1.998 -0.099 0.001 0.000 -0.001
H25 1.475 -2.249 -1.995 0.010 0.002 -0.018
H26 0.132 1.707 -3.835 -0.184 -3.376 3.436
H27 -1.443 1.733 -1.700 -0.008 0.001 0.012

C/N=C(/Cc1ccc(C)cc1)N(C)C:

atom x y z Fx Fy Fz
C1 1.177 0.021 -3.835 -1.790 2.652 -0.346
N2 0.539 -0.820 -2.840 0.101 0.535 -0.442
C3 -0.249 -0.294 -1.983 -0.113 0.140 0.164
C4 -0.970 -1.230 -1.042 0.025 0.003 -0.016
C5 -0.520 -1.049 0.389 0.032 0.010 0.016
C6 -1.433 -0.974 1.436 -0.040 -0.009 0.007
C7 -1.006 -0.810 2.750 0.040 0.004 -0.017
C8 0.350 -0.714 3.056 -0.033 -0.019 -0.023
C9 0.819 -0.556 4.474 -0.022 -0.008 0.011
C10 1.265 -0.791 2.005 -0.029 0.007 0.000
C11 0.839 -0.958 0.694 -0.010 0.004 -0.013
N12 -0.472 1.088 -1.847 -0.012 -0.129 0.083
C13 0.673 1.906 -1.478 0.025 0.000 -0.023
C14 -1.682 1.533 -1.179 -0.015 -0.008 0.009
H15 0.479 1.238 -4.065 2.125 -3.654 0.647
H16 2.201 0.261 -3.541 -0.143 0.283 0.006
H17 1.237 -0.543 -4.763 -0.183 0.204 -0.067
H18 -0.755 -2.240 -1.388 -0.007 -0.008 0.005
H19 -2.049 -1.085 -1.102 -0.010 -0.001 -0.005
H20 -2.494 -1.038 1.222 0.009 0.004 0.004
H21 -1.736 -0.751 3.547 -0.006 0.005 0.006
H22 1.643 0.151 4.538 0.020 0.019 0.006
H23 0.014 -0.202 5.116 0.007 0.000 -0.003
H24 1.171 -1.507 4.875 0.004 -0.009 0.003
H25 2.324 -0.717 2.216 0.023 -0.001 0.005
H26 1.565 -1.016 -0.109 0.010 -0.006 0.005
H27 1.587 1.494 -1.892 -0.017 0.014 -0.007
H28 0.784 1.959 -0.389 -0.015 -0.013 0.020
H29 0.543 2.918 -1.863 0.005 -0.007 -0.014
H30 -1.648 1.401 -0.091 0.006 0.001 -0.023
H31 -1.811 2.594 -1.389 0.003 -0.017 -0.001
H32 -2.550 1.011 -1.576 0.010 0.004 0.003